# Geometry and vibrations (computed, gas phase, Å, at the energy minimum)

## O=C(COc1ccccc1)C(=O)Cc1cccs1, C14H12O3S

Vibrational wavenumbers, cm⁻¹: 26, 40, 45, 64, 69, 83, 92, 140, 181, 234, 246, 267, 311, 363, 391, 419, 457, 484, 515, 529, 543, 570, 577, 602, 625, 690, 696, 704, 707, 760, 764, 776, 808, 836, 849, 870, 904, 916, 937, 979, 997, 998, 1014, 1045, 1060, 1085, 1091, 1099, 1110, 1160, 1170, 1199, 1206, 1251, 1277, 1288, 1310, 1330, 1337, 1362, 1381, 1395, 1463, 1473, 1481, 1493, 1533, 1573, 1638, 1650, 1765, 1772, 3062, 3068, 3128, 3130, 3182, 3190, 3203, 3203, 3210, 3216, 3226, 3255
Zero-point energy: 143.2 kcal/mol
Entropy at 298.15 K (vibrations below 60 cm^-1 counted as 60): 539.4 J/(mol K)
Rotational constants (GHz): 0.519, 0.408, 0.298

30
O=C(COc1ccccc1)C(=O)Cc1cccs1
O 2.05 1.07 2.14
C 0.92 0.67 2.27
C 0.56 -0.78 2.54
O -0.47 -1.23 1.70
C -0.13 -1.57 0.42
C -1.14 -2.19 -0.32
C -0.90 -2.59 -1.62
C 0.34 -2.36 -2.21
C 1.34 -1.73 -1.48
C 1.11 -1.33 -0.16
C -0.25 1.67 2.28
O -1.15 1.50 3.06
C -0.14 2.82 1.31
C -0.24 2.26 -0.08
C -1.26 1.51 -0.59
C -1.03 1.10 -1.93
C 0.17 1.54 -2.40
S 1.02 2.45 -1.23
H 0.17 -0.85 3.56
H 1.46 -1.39 2.46
H -2.10 -2.37 0.16
H -1.69 -3.08 -2.18
H 0.53 -2.67 -3.23
H 2.30 -1.55 -1.92
H 1.90 -0.84 0.38
H 0.82 3.31 1.46
H -0.94 3.53 1.52
H -2.15 1.25 -0.02
H -1.71 0.49 -2.51
H 0.61 1.37 -3.37

## O=C(CS)C(=O)CC(F)(F)F, C5H5F3O2S

Vibrational wavenumbers, cm⁻¹: 29, 35, 81, 108, 124, 154, 210, 271, 317, 335, 349, 383, 515, 523, 540, 564, 644, 682, 752, 810, 831, 871, 931, 968, 1045, 1130, 1158, 1200, 1254, 1285, 1306, 1318, 1425, 1447, 1452, 1768, 1780, 2714, 3084, 3099, 3132, 3170
Zero-point energy: 62.6 kcal/mol
Entropy at 298.15 K (vibrations below 60 cm^-1 counted as 60): 448.8 J/(mol K)
Rotational constants (GHz): 1.908, 0.468, 0.430

16
O=C(CS)C(=O)CC(F)(F)F
O 1.14 -0.94 1.70
C 0.50 0.03 1.36
C 0.42 1.31 2.13
S 1.39 2.58 1.26
C -0.28 -0.01 0.04
O -1.08 0.85 -0.22
C 0.01 -1.21 -0.83
C -0.74 -1.22 -2.13
F -0.41 -2.30 -2.85
F -2.06 -1.25 -1.95
F -0.45 -0.15 -2.88
H -0.60 1.65 2.24
H 0.88 1.17 3.11
H 0.45 2.87 0.35
H 1.08 -1.26 -1.04
H -0.24 -2.12 -0.28

## O=C(CS)C(=O)CC1CC1, C7H10O2S

Vibrational wavenumbers, cm⁻¹: 29, 43, 70, 90, 133, 156, 238, 268, 322, 343, 381, 467, 513, 549, 680, 703, 767, 781, 808, 835, 854, 905, 960, 982, 1004, 1049, 1068, 1080, 1139, 1150, 1200, 1204, 1224, 1251, 1260, 1299, 1344, 1413, 1449, 1465, 1477, 1519, 1758, 1766, 2712, 3062, 3099, 3123, 3143, 3149, 3170, 3182, 3231, 3244
Zero-point energy: 98.8 kcal/mol
Entropy at 298.15 K (vibrations below 60 cm^-1 counted as 60): 440.6 J/(mol K)
Rotational constants (GHz): 1.673, 0.736, 0.662

20
O=C(CS)C(=O)CC1CC1
O 0.69 -0.83 2.24
C 1.34 -0.57 1.25
C 2.68 0.10 1.29
S 2.51 1.79 0.63
C 0.80 -0.94 -0.14
O 1.56 -0.97 -1.08
C -0.67 -1.23 -0.24
C -1.45 0.05 -0.02
C -2.71 0.28 -0.80
C -1.47 1.08 -1.11
H 3.00 0.19 2.32
H 3.42 -0.45 0.70
H 2.47 1.43 -0.65
H -0.95 -1.98 0.50
H -0.86 -1.62 -1.24
H -1.44 0.41 1.00
H -3.53 0.79 -0.31
H -3.00 -0.48 -1.51
H -0.93 0.84 -2.02
H -1.45 2.12 -0.82